## Reaction energies (calculated, gas phase, 298.15 K, ±0.6 kcal/mol)

reaction	type	reaction enthalpy (kcal/mol)	ΔG (kcal/mol)
C=CCNC(=O)NOC + BrBr → CONC(=O)NCC(Br)CBr	addition of bromine to the C=C bond	-30.3	-18.2
C=CCNC(=O)NOC + O → C=CCNC(=O)O + CON	hydrolysis of the C(=O)-N bond	2.3	0.6
C=CCNC(=O)NOC + C → C=C + CCNC(=O)NOC	exchange of groups with methane	4.2	3.4
C=CCNC(=O)NOC + C → C=CC + CNC(=O)NOC	exchange of groups with methane	3.7	1.2
C=CCNC(=O)NOC + Br → CONC(=O)NCC(C)Br	addition of hydrogen bromide to the C=C bond	-21.5	-10.2
C=CCNC(=O)NOC + [H][H] → CCCNC(=O)NOC	hydrogenation of the C=C bond	-31.0	-22.4
C=CCNC(=O)NOC + O → CONC(=O)NCCCO	addition of water to the C=C bond	-9.8	1.4
C=CCNC(=O)NOC + O → CONC(=O)NCC(C)O	addition of water to the C=C bond	-14.6	-2.4
NC1=CC(=O)OC1=O + O → NC1C(=O)OC(=O)C1O	addition of water to the C=C bond	5.5	17.2
NC1=CC(=O)OC1=O + Br → NC1(Br)CC(=O)OC1=O	addition of hydrogen bromide to the C=C bond	-4.7	6.8
NC1=CC(=O)OC1=O + Br → NC1C(=O)OC(=O)C1Br	addition of hydrogen bromide to the C=C bond	2.3	13.7
NC1=CC(=O)OC1=O + Cl → NC1(Cl)CC(=O)OC1=O	addition of hydrogen chloride to the C=C bond	-2.4	9.1
NC1=CC(=O)OC1=O + O → NC1(O)CC(=O)OC1=O	addition of water to the C=C bond	-2.4	9.6
NC1=CC(=O)OC1=O + BrBr → NC1(Br)C(=O)OC(=O)C1Br	addition of bromine to the C=C bond	-9.7	2.4
NC1=CC(=O)OC1=O + Cl → NC1C(=O)OC(=O)C1Cl	addition of hydrogen chloride to the C=C bond	4.6	15.7
NC1=CC(=O)OC1=O + [H][H] → NC1CC(=O)OC1=O	hydrogenation of the C=C bond	-15.3	-6.1
ONc1cnnnc1 + ClCl → ONc1cnnnc1Cl + Cl	chlorination of the aromatic ring	-30.4	-29.7
ONc1cnnnc1 + O[N+](=O)[O-] → O=[N+]([O-])c1nnncc1NO + O	nitration of the aromatic ring with nitric acid	-25.8	-24.1